Calculated reaction enthalpies from bond strengths (gas phase, 298.15 K, bond dissociation enthalpies in kJ/mol, from a machine-learned potential, ±2 kJ/mol)

C#Cc1c[nH]c(S)n1 + methane (C) → C#Cc1c[nH]c(C)n1 + hydrogen sulfide (S)
Broken: C-S in C#Cc1c[nH]c(S)n1 383.6, C-H in methane (C) 438.0
Formed: C-C in C#Cc1c[nH]c(C)n1 461.8, S-H in hydrogen sulfide (S) 380.5
ΔH = 821.6 - 842.3 = -20.7 kJ/mol

C#Cc1nc(C)c[nH]1 + hydrogen bromide (Br) → bromoacetylene (C#CBr) + Cc1c[nH]cn1
Broken: C-C in C#Cc1nc(C)c[nH]1 598.0, Br-H in hydrogen bromide (Br) 364.7
Formed: C-Br in bromoacetylene (C#CBr) 398.6, C-H in Cc1c[nH]cn1 487.5
ΔH = 962.7 - 886.1 = 76.6 kJ/mol